Enthalpies of isomers (calculated, gas phase, 298.15 K)

C10H7F3N2O2S (±0.8 kcal/mol)

| isomer | enthalpy above the lowest of these (kcal/mol) |
| --- | --- |
| NS(=O)(=O)c1cc2c(C(F)(F)F)cccc2cn1 | 0.0 |
| CSc1ccc2cnnc(O)c2c1OC(F)(F)F | 20.3 |

C10H16N2 (±0.5 kcal/mol)

| isomer | enthalpy above the lowest of these (kcal/mol) |
| --- | --- |
| CC(C)(C)c1cccc(CN)n1 | 0.0 |
| Cc1ccc(C[C@@H](N)CN)cc1 | 2.2 |
| CCNc1cccc(N(C)C)c1 | 15.9 |
| Cc1cccc(N(C)C)c1CN | 16.3 |
| CC(C)(C)N(N)c1ccccc1 | 28.0 |

C10H8N4 (±0.2 kcal/mol)

| isomer | enthalpy above the lowest of these (kcal/mol) |
| --- | --- |
| c1ccc(/N=N/c2ncccn2)cc1 | 0.0 |
| c1ccc(/N=N\c2ncccn2)cc1 | 8.1 |

C3H9NOS (±0.3 kcal/mol)

| isomer | enthalpy above the lowest of these (kcal/mol) |
| --- | --- |
| C[C@@](N)(O)CS | 0.0 |
| CS[C@@](C)(N)O | 4.3 |
| NCSCCO | 12.6 |
| CSCNCO | 16.9 |
| OCCNCS | 17.7 |
| CSCOCN | 18.9 |
| CN(C)[C@@H](O)S | 19.0 |
| C[S@@](=O)CCN | 25.8 |

C7H14ClP (±0.19 kcal/mol)

| isomer | enthalpy above the lowest of these (kcal/mol) |
| --- | --- |
| CP(C)[C@@H]1CC[C@H]1CCl | 0.0 |
| CP(C)[C@@H]1CC[C@@H]1CCl | 0.8 |

C9H15N (±0.2 kcal/mol)

| isomer | enthalpy above the lowest of these (kcal/mol) |
| --- | --- |
| C=C[C@@H](C)N/C=C\C1CC1 | 0.0 |
| C=C[C@@H](C)N/C=C/C1CC1 | 1.3 |

C15H17NO (±0.7 kcal/mol)

| isomer | enthalpy above the lowest of these (kcal/mol) |
| --- | --- |
| CC(C)(C)c1cccc2ccc(C(N)=O)cc12 | 0.0 |
| CC(=O)[C@H]1CC[C@H](c2ccc(C#N)cc2)CC1 | 18.2 |
| CC(=O)N[C@H]1C=C[C@@H](Cc2ccccc2)C=C1 | 26.6 |
| CC(C)(C)c1ncccc1Oc1ccccc1 | 29.3 |
| NCCOc1cccc(Cc2ccccc2)c1 | 30.7 |
| COc1ccc(Cc2cccc(CN)c2)cc1 | 32.9 |
| C=C(CO/C=C\c1ccc(C#N)cc1)C(C)C | 56.5 |
| O=C(c1cc2c(cn1)CCC2)[C@@H]1C[C@H]2CC[C@H]21 | 57.0 |

C5H12O4S (±0.5 kcal/mol)

| isomer | enthalpy above the lowest of these (kcal/mol) |
| --- | --- |
| CCC[C@@H](C)OS(=O)(=O)O | 0.0 |
| COC[C@@H](O)CS(C)(=O)=O | 24.1 |
| C[C@@H](CCS(C)(=O)=O)OO | 66.8 |
| COO[C@@H](C)CS(C)(=O)=O | 76.6 |